Computed geometry and vibrations (gas phase, Å, at the energy minimum)

CO[C@@H](C)C(=O)N(C#N)c1nc(CO)cnc1NCC(C)C, C14H21N5O3:

43
CO[C@@H](C)C(=O)N(C#N)c1nc(CO)cnc1NCC(C)C C14H21N5O3
C -1.076 4.347 1.253
O -1.339 4.008 -0.097
C -2.021 2.800 -0.239
C -2.469 2.686 -1.687
C -1.099 1.626 0.098
O 0.105 1.705 0.140
N -1.728 0.388 0.309
C -3.073 0.317 0.400
N -4.231 0.277 0.445
C -1.001 -0.790 0.704
N -1.442 -1.369 1.794
C -0.882 -2.525 2.172
C -1.446 -3.164 3.411
O -1.754 -2.208 4.400
C 0.130 -3.072 1.403
N 0.586 -2.494 0.290
C 0.036 -1.341 -0.092
N 0.437 -0.773 -1.263
C 1.557 -1.335 -2.004
C 2.931 -1.034 -1.409
C 3.994 -1.757 -2.226
C 3.201 0.464 -1.366
H -0.612 5.327 1.244
H -2.006 4.392 1.827
H -0.394 3.632 1.716
H -2.889 2.766 0.430
H -3.022 1.765 -1.861
H -3.111 3.531 -1.921
H -1.598 2.716 -2.339
H -2.337 -3.741 3.141
H -0.719 -3.853 3.837
H -2.182 -1.475 3.948
H 0.594 -4.008 1.685
H 0.373 0.231 -1.280
H 1.504 -0.928 -3.016
H 1.408 -2.411 -2.067
H 2.943 -1.428 -0.390
H 4.988 -1.580 -1.817
H 3.991 -1.403 -3.259
H 3.819 -2.833 -2.239
H 4.185 0.666 -0.943
H 3.183 0.884 -2.375
H 2.467 0.996 -0.761

Vibrational wavenumbers, cm⁻¹: 24, 26, 36, 37, 50, 59, 66, 89, 98, 113, 132, 142, 171, 192, 200, 210, 220, 225, 234, 241, 255, 278, 297, 330, 356, 370, 372, 392, 417, 424, 440, 468, 480, 501, 513, 551, 561, 569, 620, 658, 696, 724, 759, 791, 796, 836, 840, 903, 926, 934, 937, 964, 983, 1002, 1012, 1041, 1086, 1092, 1101, 1131, 1144, 1164, 1171, 1185, 1186, 1204, 1208, 1230, 1244, 1262, 1271, 1287, 1308, 1338, 1341, 1357, 1370, 1378, 1397, 1404, 1408, 1415, 1420, 1428, 1450, 1479, 1482, 1490, 1492, 1498, 1502, 1503, 1509, 1512, 1514, 1519, 1524, 1566, 1582, 1645, 1779, 2297, 3002, 3006, 3013, 3022, 3026, 3041, 3054, 3056, 3086, 3096, 3101, 3103, 3114, 3116, 3118, 3141, 3151, 3155, 3177, 3613, 3797
Zero-point energy: 222.2 kcal/mol
Entropy at 298.15 K (vibrations below 60 cm^-1 counted as 60): 681.7 J/(mol K)
Rotational constants (GHz): 0.271, 0.241, 0.150

CO[C@@H](C)C(C)(C)c1ccc2c(C#N)cc(Br)cc2c1, C17H18BrNO:

38
CO[C@@H](C)C(C)(C)c1ccc2c(C#N)cc(Br)cc2c1 C17H18BrNO
C 1.509 3.402 2.913
O 1.878 2.607 1.810
C 0.816 1.809 1.311
C -0.107 2.628 0.423
C 1.458 0.592 0.602
C 2.281 -0.198 1.628
C 2.406 1.068 -0.497
C 0.349 -0.302 0.066
C -0.599 -0.855 0.972
C -1.623 -1.659 0.548
C -1.763 -1.973 -0.824
C -2.806 -2.801 -1.325
C -3.772 -3.344 -0.414
N -4.543 -3.771 0.338
C -2.911 -3.089 -2.668
C -1.964 -2.550 -3.557
Br -2.124 -2.954 -5.391
C -0.945 -1.747 -3.119
C -0.825 -1.443 -1.741
C 0.218 -0.609 -1.266
H 1.147 2.782 3.739
H 2.400 3.936 3.233
H 0.737 4.131 2.656
H 0.241 1.430 2.166
H -0.926 2.018 0.045
H 0.441 3.043 -0.420
H -0.540 3.455 0.984
H 3.082 0.427 2.018
H 1.670 -0.530 2.467
H 2.718 -1.079 1.159
H 3.159 1.720 -0.061
H 2.912 0.217 -0.954
H 1.893 1.621 -1.282
H -0.514 -0.639 2.028
H -2.331 -2.064 1.259
H -3.708 -3.718 -3.034
H -0.227 -1.342 -3.818
H 0.914 -0.216 -1.994

Vibrational wavenumbers, cm⁻¹: 25, 44, 54, 58, 91, 102, 113, 122, 155, 185, 212, 219, 227, 240, 258, 264, 280, 304, 327, 334, 344, 361, 378, 395, 437, 454, 468, 495, 507, 551, 575, 593, 612, 635, 668, 700, 746, 785, 801, 848, 875, 878, 891, 904, 925, 935, 957, 964, 993, 1010, 1046, 1061, 1078, 1112, 1121, 1137, 1156, 1185, 1191, 1202, 1213, 1227, 1241, 1256, 1291, 1300, 1364, 1368, 1382, 1389, 1400, 1411, 1414, 1422, 1445, 1464, 1480, 1490, 1493, 1500, 1504, 1510, 1515, 1519, 1527, 1542, 1614, 1624, 1670, 2277, 2980, 3000, 3039, 3044, 3050, 3061, 3112, 3115, 3126, 3133, 3135, 3137, 3140, 3184, 3197, 3200, 3201, 3218
Zero-point energy: 193.7 kcal/mol
Entropy at 298.15 K (vibrations below 60 cm^-1 counted as 60): 607.7 J/(mol K)
Rotational constants (GHz): 0.499, 0.117, 0.101

CO[C@@H](C)[C@@H](SCP(C)C)[C@H](N)Oc1cccnn1, C12H22N3O2PS:

41
CO[C@@H](C)[C@@H](SCP(C)C)[C@H](N)Oc1cccnn1 C12H22N3O2PS
C -3.193 2.862 -0.911
O -2.240 1.992 -0.346
C -0.901 2.408 -0.585
C -0.454 3.387 0.490
C -0.080 1.122 -0.600
S -0.573 0.071 -2.003
C -1.620 -1.135 -1.160
P -0.696 -2.207 0.026
C -2.047 -3.396 0.402
C 0.271 -3.203 -1.172
C 1.425 1.367 -0.622
N 1.856 1.887 -1.872
O 2.124 0.117 -0.353
C 2.187 -0.299 0.922
C 2.841 -1.521 1.153
C 2.889 -1.947 2.450
C 2.291 -1.131 3.424
N 1.704 0.018 3.149
N 1.650 0.441 1.875
H -3.085 2.904 -1.999
H -3.112 3.876 -0.509
H -4.174 2.467 -0.663
H -0.840 2.878 -1.572
H -0.332 2.874 1.444
H 0.488 3.863 0.220
H -1.199 4.173 0.607
H -0.310 0.573 0.314
H -2.412 -0.598 -0.637
H -2.069 -1.738 -1.953
H -1.652 -4.211 1.007
H -2.490 -3.811 -0.505
H -2.822 -2.895 0.981
H -0.363 -3.643 -1.944
H 0.789 -4.002 -0.641
H 1.014 -2.561 -1.643
H 1.693 2.055 0.175
H 2.842 2.102 -1.856
H 1.688 1.219 -2.614
H 3.264 -2.071 0.326
H 3.364 -2.877 2.727
H 2.288 -1.410 4.468

Vibrational wavenumbers, cm⁻¹: 23, 33, 42, 42, 62, 65, 72, 81, 120, 153, 157, 178, 187, 199, 200, 208, 212, 246, 264, 268, 292, 298, 306, 324, 353, 369, 384, 395, 475, 487, 541, 584, 604, 633, 658, 661, 696, 728, 752, 753, 783, 804, 823, 826, 831, 865, 887, 892, 931, 935, 944, 954, 964, 980, 1003, 1026, 1056, 1086, 1112, 1119, 1125, 1142, 1162, 1175, 1181, 1187, 1192, 1222, 1236, 1249, 1275, 1311, 1326, 1328, 1331, 1369, 1381, 1399, 1414, 1427, 1431, 1435, 1466, 1467, 1475, 1477, 1480, 1481, 1495, 1503, 1511, 1516, 1599, 1639, 1673, 3000, 3019, 3019, 3023, 3030, 3042, 3058, 3083, 3102, 3108, 3110, 3121, 3124, 3126, 3126, 3132, 3133, 3193, 3205, 3218, 3507, 3601
Zero-point energy: 213.1 kcal/mol
Entropy at 298.15 K (vibrations below 60 cm^-1 counted as 60): 653.4 J/(mol K)
Rotational constants (GHz): 0.369, 0.266, 0.208

CO[C@@H](C)[C@H](SCP(C)C)[C@@H](N)Oc1cccnn1, C12H22N3O2PS:

41
CO[C@@H](C)[C@H](SCP(C)C)[C@@H](N)Oc1cccnn1 C12H22N3O2PS
C 1.578 1.583 -2.234
O 0.395 1.088 -2.830
C -0.785 1.459 -2.142
C -1.927 1.337 -3.127
C -0.942 0.633 -0.854
S -1.476 -1.065 -1.220
C -0.636 -1.993 0.089
P 1.203 -1.794 0.078
C 1.597 -3.074 1.337
C 1.585 -2.718 -1.457
C -1.815 1.328 0.190
N -3.196 1.241 -0.096
O -1.561 0.704 1.499
C -0.386 0.959 2.095
C -0.105 0.241 3.271
C 1.106 0.487 3.858
C 1.945 1.429 3.246
N 1.619 2.088 2.149
N 0.438 1.846 1.562
H 1.776 1.134 -1.257
H 2.394 1.335 -2.906
H 1.526 2.670 -2.113
H -0.689 2.507 -1.823
H -1.983 0.317 -3.508
H -1.748 2.004 -3.967
H -2.870 1.594 -2.650
H 0.051 0.554 -0.418
H -1.029 -1.705 1.064
H -0.901 -3.037 -0.095
H 1.117 -4.029 1.117
H 1.274 -2.729 2.319
H 2.676 -3.221 1.372
H 1.233 -2.142 -2.311
H 1.111 -3.702 -1.466
H 2.664 -2.840 -1.544
H -1.513 2.369 0.278
H -3.476 0.274 -0.205
H -3.753 1.681 0.621
H -0.826 -0.461 3.661
H 1.414 -0.021 4.761
H 2.915 1.670 3.656

Vibrational wavenumbers, cm⁻¹: 22, 26, 29, 43, 51, 65, 79, 87, 130, 154, 166, 184, 187, 198, 201, 217, 229, 231, 246, 264, 284, 291, 303, 328, 363, 384, 395, 398, 479, 520, 553, 573, 624, 636, 655, 667, 695, 730, 750, 756, 777, 802, 818, 826, 832, 859, 886, 888, 920, 930, 937, 946, 966, 977, 1005, 1027, 1056, 1083, 1087, 1118, 1126, 1142, 1158, 1178, 1182, 1188, 1192, 1229, 1242, 1244, 1285, 1313, 1324, 1328, 1341, 1371, 1386, 1394, 1422, 1424, 1433, 1436, 1466, 1466, 1475, 1476, 1480, 1483, 1498, 1507, 1510, 1514, 1598, 1636, 1655, 2971, 3002, 3020, 3022, 3032, 3051, 3064, 3100, 3102, 3106, 3108, 3112, 3120, 3129, 3131, 3133, 3149, 3193, 3205, 3217, 3506, 3612
Zero-point energy: 213.2 kcal/mol
Entropy at 298.15 K (vibrations below 60 cm^-1 counted as 60): 649.5 J/(mol K)
Rotational constants (GHz): 0.369, 0.282, 0.230

CO[C@@H](C)[C@H](SCP(C)C)[C@H](N)Oc1cccnn1, C12H22N3O2PS:

41
CO[C@@H](C)[C@H](SCP(C)C)[C@H](N)Oc1cccnn1 C12H22N3O2PS
C -1.285 -2.613 -2.288
O -1.368 -1.644 -1.268
C -0.715 -0.425 -1.595
C -1.606 0.443 -2.466
C -0.366 0.241 -0.264
S 0.644 1.734 -0.529
C -0.565 3.060 -0.278
P -0.744 3.636 1.471
C -1.898 2.376 2.141
C -1.960 4.978 1.145
C 0.355 -0.713 0.680
N 0.604 -0.124 1.943
O 1.564 -1.098 -0.055
C 2.251 -2.150 0.405
C 3.393 -2.527 -0.326
C 4.082 -3.612 0.138
C 3.596 -4.243 1.293
N 2.522 -3.839 1.945
N 1.840 -2.774 1.496
H -1.794 -2.295 -3.201
H -0.241 -2.838 -2.527
H -1.766 -3.512 -1.913
H 0.220 -0.649 -2.121
H -2.534 0.665 -1.939
H -1.105 1.374 -2.722
H -1.854 -0.071 -3.393
H -1.285 0.544 0.237
H -0.179 3.905 -0.852
H -1.523 2.776 -0.720
H -2.268 2.734 3.102
H -2.751 2.209 1.479
H -1.368 1.440 2.313
H -2.326 5.366 2.095
H -1.474 5.796 0.614
H -2.811 4.628 0.559
H -0.236 -1.613 0.812
H 1.006 -0.803 2.573
H 1.204 0.687 1.861
H 3.679 -1.966 -1.203
H 4.969 -3.976 -0.358
H 4.092 -5.106 1.714

Vibrational wavenumbers, cm⁻¹: 22, 26, 39, 48, 56, 60, 72, 99, 119, 150, 156, 176, 182, 202, 202, 228, 242, 246, 250, 275, 289, 301, 311, 333, 365, 387, 407, 451, 460, 534, 551, 556, 588, 634, 644, 686, 695, 724, 738, 755, 776, 791, 827, 837, 847, 858, 875, 889, 912, 930, 938, 944, 972, 1006, 1010, 1027, 1056, 1079, 1106, 1118, 1135, 1140, 1152, 1177, 1181, 1186, 1198, 1216, 1239, 1250, 1262, 1293, 1316, 1332, 1335, 1370, 1382, 1392, 1406, 1419, 1424, 1443, 1468, 1471, 1477, 1479, 1481, 1496, 1497, 1500, 1512, 1518, 1598, 1639, 1646, 3000, 3013, 3018, 3022, 3027, 3041, 3060, 3090, 3100, 3104, 3109, 3120, 3124, 3126, 3131, 3137, 3146, 3194, 3207, 3220, 3512, 3613
Zero-point energy: 213.3 kcal/mol
Entropy at 298.15 K (vibrations below 60 cm^-1 counted as 60): 651.7 J/(mol K)
Rotational constants (GHz): 0.507, 0.168, 0.145

CO[C@@H](C)CC(=O)c1c(S)c(F)cc(S(N)(=O)=O)c1Cl, C11H13ClFNO4S2:

33
CO[C@@H](C)CC(=O)c1c(S)c(F)cc(S(N)(=O)=O)c1Cl C11H13ClFNO4S2
C -0.107 -0.240 4.470
O -0.427 0.363 3.232
C -1.506 -0.281 2.558
C -2.845 0.235 3.048
C -1.287 0.007 1.088
C -0.014 -0.631 0.579
O 0.472 -1.619 1.076
C 0.642 0.038 -0.602
C 1.501 1.125 -0.396
S 1.898 1.830 1.160
C 2.097 1.694 -1.519
F 2.929 2.726 -1.334
C 1.866 1.244 -2.799
C 0.997 0.176 -2.994
S 0.678 -0.313 -4.665
N 1.169 -1.870 -4.708
O 1.580 0.434 -5.479
O -0.730 -0.272 -4.869
C 0.388 -0.420 -1.891
Cl -0.703 -1.747 -2.076
H 0.727 0.315 4.889
H -0.946 -0.194 5.168
H 0.187 -1.282 4.326
H -1.427 -1.359 2.722
H -3.660 -0.274 2.533
H -2.927 1.305 2.862
H -2.964 0.061 4.116
H -2.107 -0.386 0.481
H -1.252 1.085 0.918
H 1.094 1.062 1.916
H 2.348 1.716 -3.642
H 0.404 -2.520 -4.807
H 1.925 -2.007 -5.361

Vibrational wavenumbers, cm⁻¹: 25, 41, 48, 61, 62, 78, 103, 115, 128, 148, 161, 181, 197, 208, 216, 238, 244, 255, 270, 299, 303, 328, 335, 355, 378, 389, 405, 423, 455, 480, 502, 520, 528, 550, 615, 620, 637, 649, 700, 744, 767, 835, 859, 897, 909, 916, 946, 976, 1027, 1069, 1086, 1093, 1122, 1135, 1154, 1172, 1180, 1188, 1203, 1209, 1268, 1301, 1302, 1337, 1387, 1409, 1416, 1420, 1428, 1448, 1450, 1481, 1495, 1506, 1507, 1517, 1583, 1606, 1624, 1769, 2631, 3014, 3032, 3039, 3043, 3079, 3087, 3123, 3128, 3142, 3225, 3549, 3671
Zero-point energy: 148.3 kcal/mol
Entropy at 298.15 K (vibrations below 60 cm^-1 counted as 60): 640.6 J/(mol K)
Rotational constants (GHz): 0.460, 0.162, 0.130